A distorted molecule, calculated positions (Å) and forces (kcal/mol/Å, ±0.2). Atoms in the order of the SMILES, hydrogens last

**C#C[C@H]1C[C@@H]1/C=C/c1cccs1**

Energy above the relaxed shape: 26.3 kcal/mol

C1: at (-4.058, 0.281, 3.230); force (-7.1, -10.8, 3.6)
C2: at (-3.024, -0.050, 2.655); force (-35.5, 16.9, 23.8)
C3: at (-1.825, -0.360, 1.927); force (12.1, 30.3, 3.2)
C4: at (-1.817, -1.475, 0.987); force (-11.4, -40.7, -24.7)
C5: at (-1.804, -0.079, 0.403); force (2.9, -61.1, 29.2)
C6: at (-0.578, 0.362, -0.183); force (-61.8, 149.0, 33.4)
C7: at (0.436, -0.250, -0.629); force (87.2, -75.3, -45.4)
C8: at (1.679, 0.352, -1.138); force (34.7, -65.4, -33.3)
C9: at (2.744, -0.415, -1.768); force (-43.0, 52.6, 20.4)
C10: at (3.767, 0.457, -2.302); force (-59.5, 1.8, 46.0)
C11: at (3.499, 1.815, -2.038); force (-4.8, -79.7, -8.2)
S12: at (1.994, 1.986, -1.249); force (7.2, 36.3, 2.9)
H13: at (-5.035, 0.432, 3.775); force (45.0, -4.4, -24.5)
H14: at (-0.855, -0.127, 2.384); force (-13.9, -1.5, 1.9)
H15: at (-0.923, -2.106, 0.906); force (-9.3, 10.5, 2.0)
H16: at (-2.754, -2.038, 0.867); force (12.5, 7.5, 4.0)
H17: at (-2.712, 0.193, -0.048); force (-22.8, 15.1, -7.1)
H18: at (-0.551, 1.538, -0.157); force (6.8, -46.5, -5.2)
H19: at (0.386, -1.364, -0.727); force (6.5, 21.5, 4.5)
H20: at (2.625, -1.496, -1.805); force (11.4, 7.1, -4.1)
H21: at (4.635, 0.004, -2.658); force (32.4, 0.3, -19.6)
H22: at (4.220, 2.531, -2.261); force (10.5, 36.6, -2.7)